Reaction enthalpies from bond strengths, computed (isolated molecules, 298.15 K, bond dissociation enthalpies in kJ/mol, machine-learned potential, ±2 kJ/mol)

CSc1ccc(NC(C)=O)cn1 + ClCl → Cl + CSc1ncc(NC(C)=O)cc1Cl: ΔH -118.6 kJ/mol
  broken: H-C in CSc1ccc(NC(C)=O)cn1 474.5, Cl-Cl in ClCl 242.0
  formed: H-Cl in Cl 431.1, C-Cl in CSc1ncc(NC(C)=O)cc1Cl 404.0